Isomers (computed, isolated molecules, 298.15 K, ±0.3 kcal/mol):

C18H28FN3O

| isomer | ΔH relative to the lowest isomer listed (kcal/mol) |
| --- | --- |
| CC(=O)N1C[C@@]2(N(C)C)[C@@H](C[C@@H]1CF)C[C@H]1CCCC[C@@]12C#N | 2.5 |
| CC(=O)N1C[C@@]2(N(C)C)[C@@H](C[C@H]1CF)C[C@@H]1CCCC[C@@]12C#N | 0.6 |
| CC(=O)N1C[C@@]2(N(C)C)[C@@H](C[C@@H]1CF)C[C@@H]1CCCC[C@]12C#N | 0.0 |
| CC(=O)N1C[C@@]2(N(C)C)[C@@H](C[C@H]1CF)C[C@H]1CCCC[C@@]12C#N | 2.5 |

C8H14O3S

| isomer | ΔH relative to the lowest isomer listed (kcal/mol) |
| --- | --- |
| CSCC(=O)O[C@@H](C)CC(C)=O | 0.0 |
| CS(=O)(=O)[C@@]12CCC[C@@H]1COC2 | 16.3 |
| CS(=O)(=O)/C=C\[C@@H]1C[C@H]1CCO | 48.9 |
| O=COCC[C@@H]1CCCOCS1 | 19.3 |
| C=C(CO/C=C/CC)S(C)(=O)=O | 51.0 |
| C=CCC[C@@H](OC(C)=O)[S@](C)=O | 31.3 |
| COC(=O)[C@@H]1CCC[C@@H](SC)O1 | 10.3 |
| CS(=O)(=O)[C@H]1CC[C@H](C=O)CC1 | 11.6 |

C14H17N3OS

| isomer | ΔH relative to the lowest isomer listed (kcal/mol) |
| --- | --- |
| O=C[C@@]1(/N=C/c2ccccc2)CNC[C@@H]2SCN[C@H]21 | 0.0 |
| O=C[C@@]1(/N=C/c2ccccc2)CNC[C@@H]2SCN[C@@H]21 | 0.1 |
| O=C[C@@]1(/N=C\c2ccccc2)CNC[C@@H]2SCN[C@@H]21 | 6.7 |
| O=C[C@@]1(/N=C\c2ccccc2)CNC[C@@H]2SCN[C@H]21 | 8.4 |